Acidities of CC(=O)Nc1cc(OC(C)=O)on1 (computed, gas phase, 298.15 K, machine-learned potential, ±0.6 kcal/mol)

{"ion_formed": "CC(=O)[N-]c1cc(OC(C)=O)on1", "atom": "N", "deprotonation_enthalpy_kcal_per_mol": 340.2}
{"ion_formed": "[CH2-]C(=O)Oc1cc(NC(C)=O)no1", "atom": "C", "deprotonation_enthalpy_kcal_per_mol": 347.9}
{"ion_formed": "[CH2-]C(=O)Nc1cc(OC(C)=O)on1", "atom": "C", "deprotonation_enthalpy_kcal_per_mol": 359.7}